**Bond strengths (calculated, gas phase, 298.15 K, some bonds left out, ±0.5 kcal/mol)**

CC(C)c1cnno1

bond: radicals formed | bond dissociation enthalpy (kcal/mol)
C-C: [CH3] + C[CH]c1cnno1 | 76.8
C-H: C[C](C)c1cnno1 + [H] | 85.0
C-H: [CH2]C(C)c1cnno1 + [H] | 102.9
C-H: CC(C)c1[c]nno1 + [H] | 121.7

CC(C)c1cnoc1

C-C: [CH3] + C[CH]c1cnoc1 | 78.2
C-H: [CH2]C(C)c1cnoc1 + [H] | 102.0
C-C: C[CH]C + [c]1cnoc1 | 109.4
C-H: CC(C)c1[c]noc1 + [H] | 116.3
C-H: CC(C)c1[c]onc1 + [H] | 118.7